**Tautomers, computed (isolated molecules, 298.15 K, ±2 kJ/mol)**

tautomer A                 tautomer B                    ΔH (A to B) (kJ/mol)  ΔG (A to B) (kJ/mol)
C=CCOc1ccc(O)c(F)c1        C=CCOC1=CC(F)C(=O)C=C1        87                    85
CSc1cncc2c1C(NC(C)=O)C2    C=C(O)NC1Cc2cncc(SC)c21       102                   106
CSc1cncc2c1C(NC(C)=O)C2    CSc1cncc2c1C(N=C(C)O)C2       52                    54
CS(=O)C1CCC1=O             CS(=O)C1CC=C1O                51                    53
CS(=O)C1CCC1=O             CS(=O)C1=C(O)CC1              46                    46
CC(=O)NC(C)(C)CC1CC1       CC(O)=NC(C)(C)CC1CC1          68                    71
CC(=O)NC(C)(C)CC1CC1       C=C(O)NC(C)(C)CC1CC1          111                   114
NC(=O)c1ccsn1              N=C(O)c1ccsn1                 52                    54
CC(C)c1ncccc1[N+](=O)[O-]  CC(C)=C1NC=CC=C1[N+](=O)[O-]  94                    92
NCc1ccnc(S)n1              NCc1ccnc(=S)[nH]1             24                    25
NCc1ccnc(S)n1              NCc1cc[nH]c(=S)n1             25                    24
CC(=O)OC1COC(CN)C1         C=C(O)OC1COC(CN)C1            116                   119
CC(=O)OCOC(=O)C(N)F        C=C(O)OCOC(=O)C(N)F           110                   112
CC(=O)OCOC(=O)C(N)F        CC(=O)OCOC(O)C(=N)F           62                    63
CC(=O)OCOC(=O)C(N)F        C=C(O)OCOC(O)C(=N)F           175                   182
CC(=O)OCOC(=O)C(N)F        CC(=O)OCOC(O)=C(N)F           116                   116
C#CCC(=O)C=O               C#CC=C(O)C=O                  -16                   -12
NC=C(O)C1CC1               N=CC(O)C1CC1                  0                     2
NC=C(O)C1CC1               NCC(O)=C1CC1                  55                    54
NC=C(O)C1CC1               NCC(=O)C1CC1                  -43                   -45
CC(=O)CC(Br)CP(C)C         CC(O)=CC(Br)CP(C)C            40                    43
CC(=O)CC(Br)CP(C)C         C=C(O)CC(Br)CP(C)C            49                    51